Computed isomers (gas phase, 298.15 K):

**C10H18OS2 (±1 kJ/mol)**

{"isomer": "CS[C@H]1CCC[C@H](CC[C@@H]2CS2)O1", "relative_enthalpy_kj_per_mol": 8.5}
{"isomer": "CS[C@H]1CCC[C@@H](CC[C@H]2CS2)O1", "relative_enthalpy_kj_per_mol": 1.7}
{"isomer": "CS[C@H]1CCC[C@@H](CC[C@@H]2CS2)O1", "relative_enthalpy_kj_per_mol": 0.9}
{"isomer": "CS[C@H]1CCC[C@H](CC[C@H]2CS2)O1", "relative_enthalpy_kj_per_mol": 0.0}

**C11H14N2O3 (±3 kJ/mol)**

{"isomer": "CC(=O)OCNC(=O)[C@H](N)c1ccccc1", "relative_enthalpy_kj_per_mol": 37.4}
{"isomer": "Cc1ccc([C@H](N)C(=O)NCC(=O)O)cc1", "relative_enthalpy_kj_per_mol": 15.9}
{"isomer": "N[C@H](C(=O)NCCC(=O)O)c1ccccc1", "relative_enthalpy_kj_per_mol": 14.0}
{"isomer": "Cc1ccc(CNC(=O)[C@H](N)C(=O)O)cc1", "relative_enthalpy_kj_per_mol": 0.0}

**C11H8N4O2 (±3 kJ/mol)**

{"isomer": "N#C[C@H]1C[C@@H]1OC(=O)c1cccc2[nH]nnc12", "relative_enthalpy_kj_per_mol": 145.8}
{"isomer": "O[C@H](c1ccc2ocnc2c1)c1cnncn1", "relative_enthalpy_kj_per_mol": 109.0}
{"isomer": "COc1nnc(C#N)c2c(C(N)=O)cccc12", "relative_enthalpy_kj_per_mol": 52.9}
{"isomer": "CC(=O)Nc1cccc2nnc3ocnc3c12", "relative_enthalpy_kj_per_mol": 0.0}